**Electron affinities of radicals, calculated (isolated molecules, 298.15 K, ±0.5 kcal/mol)**

radical                  anion                     electron affinity (kcal/mol)
C1CC2CS[N]C2CN1          C1CC2CS[N-]C2CN1          21.5
C1CC2CSCC2[N]1           C1CC2CSCC2[N-]1           24.5
C1CC2CSCNC2[N]1          C1CC2CSCNC2[N-]1          27.2
C1CC2CSNC2C[N]1          C1CC2CSNC2C[N-]1          29.8
C1CC2Cc3nnoc3CCC2NC[N]1  C1CC2Cc3nnoc3CCC2NC[N-]1  31.7
C1CC2Cc3nnoc3CCC2[N]CN1  C1CC2Cc3nnoc3CCC2[N-]CN1  35.4